Calculated heats of reaction (isolated molecules, 298.15 K, ±3 kJ/mol):

reaction,type,heat of reaction (kJ/mol)
CC(=O)CS(=O)(=O)NCN(C)C + [H][H] → CC(O)CS(=O)(=O)NCN(C)C,hydrogenation of the C=O bond,-66
CC(=O)CS(=O)(=O)NCN(C)C + C#N → CN(C)CNS(=O)(=O)CC(C)(O)C#N,addition of hydrogen cyanide to the carbonyl group,-61
c1cc(C2CC2)cc(C2CC2)c1 + [H][H] → CC(C)c1cccc(C2CC2)c1,opening of the three-membered ring with hydrogen,-153
c1cc(C2CC2)cc(C2CC2)c1 + [H][H] → CCCc1cccc(C2CC2)c1,opening of the three-membered ring with hydrogen,-149
CC(=O)CC=CCC1CC1 + BrBr → CC(=O)CC(Br)C(Br)CC1CC1,addition of bromine to the C=C bond,-127
CC(=O)CC=CCC1CC1 + NO → CC(CC=CCC1CC1)=NO + O,oxime formation,-47